**Deprotonation enthalpies, computed (isolated molecules, 298.15 K, ±0.02 eV)**

**C#CCOC(=O)C(N)SC**

| ion formed | atom | deprotonation enthalpy (eV) |
| --- | --- | --- |
| C#CCOC(=O)[C-](N)SC | C | 15.612 |
| [C-]#CCOC(=O)C(N)SC | C | 15.906 |

**C#CCC(CO)C(N)=O**

| ion formed | atom | deprotonation enthalpy (eV) |
| --- | --- | --- |
| C#CCC(CO)C([NH-])=O | N | 15.051 |
| [C-]#CCC(CO)C(N)=O | C | 15.727 |
| C#CC[C-](CO)C(N)=O | C | 15.837 |